## Computed electron affinities of radicals (isolated molecules, 298.15 K, from a machine-learned potential, ±0.5 kcal/mol)

radical: anion; electron affinity (kcal/mol)
O=C[CH]C(O)C1CC1: O=C[CH-]C(O)C1CC1; 52.9
[O]C(CC=O)C1CC1: O=CCC([O-])C1CC1; 58.1
O=C[CH]C(O)C1CCC1: O=C[CH-]C(O)C1CCC1; 53.3
[O]C(CC=O)C1CCC1: O=CCC([O-])C1CCC1; 58.9
O=C[CH]C(O)C1CO1: O=C[CH-]C(O)C1CO1; 56.1
[O]C(CC=O)C1CO1: O=CCC([O-])C1CO1; 61.2
O=C[CH]C(O)CF: O=C[CH-]C(O)CF; 56.7
[O]C(CF)CC=O: O=CCC([O-])CF; 63.5
[O]B(O)CC(O)C1CO1: [O-]B(O)CC(O)C1CO1; 83.5
[O]C(CCl)CCl: [O-]C(CCl)CCl; 64.5